Conformers (computed, gas phase, atoms numbered as in the SMILES, hydrogens last, machine-learned potential, ±0.004 eV):

CC(C)(C)CC(=O)CCCO

conformer: shape, energy above the lowest (eV)
- 1: C1-C2-C5-C6 -58°; C2-C5-C6-O7 -9°; C5-C6-C8-C9 169°; C6-C8-C9-C10 -81°; C8-C9-C10-O11 50°; hydrogen bond O11-H···O7 2.19 Å, 0.000
- 2: C1-C2-C5-C6 -58°; C2-C5-C6-O7 -11°; C5-C6-C8-C9 171°; C6-C8-C9-C10 87°; C8-C9-C10-O11 -51°; hydrogen bond O11-H···O7 2.02 Å, 0.008
- 3: C1-C2-C5-C6 65°; C2-C5-C6-O7 -82°; C5-C6-C8-C9 93°; C6-C8-C9-C10 52°; C8-C9-C10-O11 49°; hydrogen bond O11-H···O7 2.13 Å, 0.018
- 4: C1-C2-C5-C6 -57°; C2-C5-C6-O7 -79°; C5-C6-C8-C9 -168°; C6-C8-C9-C10 70°; C8-C9-C10-O11 59°, 0.024
- 5: C1-C2-C5-C6 -173°; C2-C5-C6-O7 -72°; C5-C6-C8-C9 179°; C6-C8-C9-C10 -74°; C8-C9-C10-O11 -62°, 0.041

C[C@H]1C(=O)N[C@H]1Cc1ccccc1

- 1: N5-C6-C7-C8 -67°; C6-C7-C8-C9 94°, 0.000
- 2: N5-C6-C7-C8 180°; C6-C7-C8-C9 -114°, 0.039
- 3: N5-C6-C7-C8 56°; C6-C7-C8-C9 117°, 0.148

C[C@H]1C(=O)N[C@@H]1Cc1ccccc1

- 1: N5-C6-C7-C8 66°; C6-C7-C8-C9 -93°, 0.000
- 2: N5-C6-C7-C8 -172°; C6-C7-C8-C9 -80°, 0.009
- 3: N5-C6-C7-C8 -57°; C6-C7-C8-C9 -97°, 0.058
- 4: N5-C6-C7-C8 -59°; C6-C7-C8-C9 -100°, 0.058

CP(C)C(=S)CC1CCC1

- 1: C1-P2-C4-S5 122°; P2-C4-C6-C7 -100°; C4-C6-C7-C8 174°, 0.000
- 2: C1-P2-C4-S5 -121°; P2-C4-C6-C7 83°; C4-C6-C7-C8 174°, 0.001
- 3: C1-P2-C4-S5 132°; P2-C4-C6-C7 -82°; C4-C6-C7-C8 73°, 0.010
- 4: C1-P2-C4-S5 -20°; P2-C4-C6-C7 -134°; C4-C6-C7-C8 174°, 0.014
- 5: C1-P2-C4-S5 -122°; P2-C4-C6-C7 78°; C4-C6-C7-C8 173°, 0.035

C[Si](C)(C)[C@]12CCCC[C@H]1C[C@H](N)[C@H](C[C@H](O)c1ncn[nH]1)C2

- 1: C1-Si2-C5-C6 44°; C11-C12-N13-H45 -67°; C12-C14-C15-C16 46°; C14-C15-C16-O17 -81°; C15-C16-O17-H51 22°; Si2 on C5 axial; C23 on C5 equatorial; C11 on C10 axial; Si2 on C5 equatorial; C6 on C5 axial; C9 on C10 equatorial; N13 on C12 axial; C15 on C14 equatorial; hydrogen bond O17-H···N13 1.86 Å, 0.000
- 2: C1-Si2-C5-C6 -50°; C11-C12-N13-H45 -49°; C12-C14-C15-C16 -76°; C14-C15-C16-O17 63°; C15-C16-O17-H51 -36°; Si2 on C5 axial; C23 on C5 equatorial; C11 on C10 axial; Si2 on C5 equatorial; C6 on C5 axial; C9 on C10 equatorial; N13 on C12 axial; C15 on C14 equatorial; hydrogen bond O17-H···N13 1.75 Å, 0.012
- 3: C1-Si2-C5-C6 -41°; C11-C12-N13-H45 -67°; C12-C14-C15-C16 46°; C14-C15-C16-O17 -80°; C15-C16-O17-H51 20°; Si2 on C5 axial; C23 on C5 equatorial; C11 on C10 axial; Si2 on C5 equatorial; C6 on C5 axial; C9 on C10 equatorial; N13 on C12 axial; C15 on C14 equatorial; hydrogen bond O17-H···N13 1.85 Å, 0.022
- 4: C1-Si2-C5-C6 -165°; C11-C12-N13-H45 -74°; C12-C14-C15-C16 71°; C14-C15-C16-O17 52°; C15-C16-O17-H51 57°; Si2 on C5 axial; C23 on C5 equatorial; C11 on C10 axial; Si2 on C5 equatorial; C6 on C5 axial; C9 on C10 equatorial; N13 on C12 axial; C15 on C14 equatorial, 0.225

C[Si](C)(C)[C@]12CCCC[C@H]1C[C@@H](N)[C@H](C[C@H](O)c1ncn[nH]1)C2

- 1: C1-Si2-C5-C6 -77°; C11-C12-N13-H45 56°; C12-C14-C15-C16 74°; C14-C15-C16-O17 -82°; C15-C16-O17-H51 56°; Si2 on C5 axial; C23 on C5 equatorial; C11 on C10 axial; Si2 on C5 equatorial; C6 on C5 axial; C9 on C10 equatorial; N13 on C12 equatorial; C15 on C14 equatorial; hydrogen bond O17-H···N13 1.78 Å, 0.000
- 2: C1-Si2-C5-C6 -76°; C11-C12-N13-H45 67°; C12-C14-C15-C16 -50°; C14-C15-C16-O17 62°; C15-C16-O17-H51 6°; Si2 on C5 axial; C23 on C5 equatorial; C11 on C10 axial; Si2 on C5 equatorial; C6 on C5 axial; C9 on C10 equatorial; N13 on C12 equatorial; C15 on C14 equatorial; hydrogen bond O17-H···N13 1.86 Å, 0.007
- 3: C1-Si2-C5-C6 41°; C11-C12-N13-H45 30°; C12-C14-C15-C16 139°; C14-C15-C16-O17 57°; C15-C16-O17-H51 -160°; Si2 on C5 axial; C23 on C5 equatorial; C11 on C10 axial; Si2 on C5 equatorial; C6 on C5 axial; C9 on C10 equatorial; N13 on C12 equatorial; C15 on C14 equatorial; hydrogen bond N22-H···N13 1.97 Å, 0.053
- 4: C1-Si2-C5-C6 -159°; C11-C12-N13-H45 70°; C12-C14-C15-C16 -60°; C14-C15-C16-O17 -131°; C15-C16-O17-H51 -149°; Si2 on C5 axial; C23 on C5 equatorial; C11 on C10 axial; Si2 on C5 equatorial; C6 on C5 axial; C9 on C10 equatorial; N13 on C12 equatorial; C15 on C14 equatorial; hydrogen bond O17-H···N19 2.16 Å; hydrogen bond N22-H···N13 1.89 Å, 0.099
- 5: C1-Si2-C5-C6 -40°; C11-C12-N13-H45 7°; C12-C14-C15-C16 57°; C14-C15-C16-O17 40°; C15-C16-O17-H51 -65°; Si2 on C5 axial; C23 on C5 equatorial; C11 on C10 axial; Si2 on C5 equatorial; C6 on C5 axial; C9 on C10 equatorial; N13 on C12 equatorial; C15 on C14 equatorial; hydrogen bond O17-H···N13 1.91 Å, 0.130